## Reaction thermochemistry (computed, isolated molecules, 298.15 K, machine-learned potential, ±0.7 kcal/mol)

| reaction | reaction enthalpy (kcal/mol) | Gibbs energy of reaction (kcal/mol) |
| --- | --- | --- |
| CC(=O)Nc1cccc(N)c1 + O (water) -> CC(=O)O (acetic acid) + Nc1cccc(N)c1 | 1.9 | 1.0 |
| CC(=O)Nc1cccc(N)c1 + ClCl (chlorine) -> CC(=O)Nc1ccc(Cl)c(N)c1 + Cl (hydrogen chloride) | -30.4 | -29.7 |